**Reaction thermochemistry (computed, gas phase, 298.15 K, ±3 kJ/mol)**

reaction,type,heat of reaction (kJ/mol)
CN(C)c1cccc(C(=O)CCl)c1 + CO -> COC(O)(CCl)c1cccc(N(C)C)c1,addition of methanol to the carbonyl group,-46
CN(C)c1cccc(C(=O)CCl)c1 + ClCl -> CN(C)c1ccc(Cl)c(C(=O)CCl)c1 + Cl,chlorination of the aromatic ring,-108
CN(C)c1cccc(C(=O)CCl)c1 + C#N -> CN(C)c1cccc(C(O)(C#N)CCl)c1,addition of hydrogen cyanide to the carbonyl group,-45
CN(C)c1cccc(C(=O)CCl)c1 + ClCl -> CN(CCl)c1cccc(C(=O)CCl)c1 + Cl,chlorination of a saturated carbon,-138
CN(C)c1cccc(C(=O)CCl)c1 + CN -> CN=C(CCl)c1cccc(N(C)C)c1 + O,imine formation with methylamine,-3
CN(C)c1cccc(C(=O)CCl)c1 + O[N+](=O)[O-] -> CN(C)c1ccc([N+](=O)[O-])c(C(=O)CCl)c1 + O,nitration of the aromatic ring with nitric acid,-118
CN(C)c1cccc(C(=O)CCl)c1 + NO -> CN(C)c1cccc(C(CCl)=NO)c1 + O,oxime formation,-44
CN(C)c1cccc(C(=O)CCl)c1 + ClCl -> CN(C)c1cccc(C(=O)CCl)c1Cl + Cl,chlorination of the aromatic ring,-98
CN(C)c1cccc(C(=O)CN)c1 + ClCl -> CN(CCl)c1cccc(C(=O)CN)c1 + Cl,chlorination of a saturated carbon,-138
CN(C)c1cccc(C(=O)CN)c1 + ClCl -> CN(C)c1ccc(Cl)c(C(=O)CN)c1 + Cl,chlorination of the aromatic ring,-104
CN(C)c1cccc(C(=O)CN)c1 + C#N -> CN(C)c1cccc(C(O)(C#N)CN)c1,addition of hydrogen cyanide to the carbonyl group,-48
CN(C)c1cccc(C(=O)CN)c1 + ClCl -> CN(C)c1cc(Cl)cc(C(=O)CN)c1 + Cl,chlorination of the aromatic ring,-124
CN(C)c1cccc(C(=O)CN)c1 + CN -> CN=C(CN)c1cccc(N(C)C)c1 + O,imine formation with methylamine,5
CN(C)c1cccc(C(=O)CN)c1 + O[N+](=O)[O-] -> CN(C)c1cc(C(=O)CN)cc([N+](=O)[O-])c1 + O,nitration of the aromatic ring with nitric acid,-129
CN(C)c1cccc(C(=O)CN)c1 + NO -> CN(C)c1cccc(C(CN)=NO)c1 + O,oxime formation,-33
CN(C)c1cccc(C(=O)CN)c1 + CO -> COC(O)(CN)c1cccc(N(C)C)c1,addition of methanol to the carbonyl group,-44